# Conformers, computed (gas phase, atoms numbered as in the SMILES, hydrogens last, from a machine-learned potential, ±0.004 eV)

## C[C@@]12NCC[C@@H]1[C@H]1S[C@@H](C=O)C[C@@H]1N2

conformer: shape, relative energy (eV)
1: S8-C9-C10-O11 122°, 0.000
2: S8-C9-C10-O11 -107°, 0.057
3: S8-C9-C10-O11 122°, 0.097

## C[C@@]12NCC[C@@H]1[C@H]1S[C@@H](C=O)C[C@H]1N2

1: S8-C9-C10-O11 175°, 0.000
2: S8-C9-C10-O11 -31°, 0.094
3: S8-C9-C10-O11 115°; hydrogen bond N14-H···O11 2.15 Å, 0.100
4: S8-C9-C10-O11 -113°, 0.162
5: S8-C9-C10-O11 -118°, 0.255

## COC(=O)COC(=O)OCOC(F)(F)F

1: C1-O2-C3-O4 1°; O2-C3-C5-O6 177°; C3-C5-O6-C7 -73°; C5-O6-C7-O8 -6°; O6-C7-O9-C10 -177°, 0.000
2: C1-O2-C3-O4 2°; O2-C3-C5-O6 6°; C3-C5-O6-C7 73°; C5-O6-C7-O8 3°; O6-C7-O9-C10 -176°, 0.016
3: C1-O2-C3-O4 -1°; O2-C3-C5-O6 180°; C3-C5-O6-C7 73°; C5-O6-C7-O8 7°; O6-C7-O9-C10 -177°, 0.038
4: C1-O2-C3-O4 0°; O2-C3-C5-O6 -179°; C3-C5-O6-C7 73°; C5-O6-C7-O8 7°; O6-C7-O9-C10 180°, 0.049
5: C1-O2-C3-O4 0°; O2-C3-C5-O6 -180°; C3-C5-O6-C7 73°; C5-O6-C7-O8 7°; O6-C7-O9-C10 179°, 0.053

## C=C(N(O)c1nnco1)C(F)(F)F

1: C1-C2-N3-O4 137°; C2-N3-O4-H16 110°; C2-N3-C5-N6 -12°; C1-C2-C10-F11 20°, 0.000
2: C1-C2-N3-O4 5°; C2-N3-O4-H16 113°; C2-N3-C5-N6 5°; C1-C2-C10-F11 -48°, 0.063
3: C1-C2-N3-O4 -124°; C2-N3-O4-H16 -129°; C2-N3-C5-N6 -141°; C1-C2-C10-F11 96°, 0.098
4: C1-C2-N3-O4 -3°; C2-N3-O4-H16 139°; C2-N3-C5-N6 -138°; C1-C2-C10-F11 -102°; hydrogen bond O4-H···N6 1.94 Å, 0.101

## C=COCCc1noc(NC)n1

1: C1-C2-O3-C4 0°; C2-O3-C4-C5 178°; O3-C4-C5-C6 -64°; C4-C5-C6-N7 125°; O8-C9-N10-C11 -168°, 0.000
2: C1-C2-O3-C4 -1°; C2-O3-C4-C5 -179°; O3-C4-C5-C6 176°; C4-C5-C6-N7 118°; O8-C9-N10-C11 169°, 0.000
3: C1-C2-O3-C4 0°; C2-O3-C4-C5 -180°; O3-C4-C5-C6 178°; C4-C5-C6-N7 119°; O8-C9-N10-C11 15°, 0.024
4: C1-C2-O3-C4 0°; C2-O3-C4-C5 -179°; O3-C4-C5-C6 178°; C4-C5-C6-N7 118°; O8-C9-N10-C11 -15°, 0.026
5: C1-C2-O3-C4 1°; C2-O3-C4-C5 80°; O3-C4-C5-C6 -172°; C4-C5-C6-N7 -112°; O8-C9-N10-C11 170°, 0.029

## CC(=O)O[C@@H]1CC[C@@H]([SiH3])C1

1: C1-C2-O4-C5 -180°; C2-O4-C5-C6 -78°, 0.000
2: C1-C2-O4-C5 179°; C2-O4-C5-C6 -165°, 0.001
3: C1-C2-O4-C5 -180°; C2-O4-C5-C6 -166°, 0.003
4: C1-C2-O4-C5 180°; C2-O4-C5-C6 -82°, 0.005